Conformers (calculated, isolated molecules, atoms numbered as in the SMILES, hydrogens last, machine-learned potential, ±0.1 kcal/mol):

**CCCN=C=N**

conformer: shape | energy above the lowest (kcal/mol)
- 1: C1-C2-C3-N4 -65°; C2-C3-N4-C5 110° | 0.00
- 2: C1-C2-C3-N4 -63°; C2-C3-N4-C5 176° | 0.44
- 3: C1-C2-C3-N4 180°; C2-C3-N4-C5 176° | 0.70

**COCC/C(O)=C/c1ccc(N)cc1**

- 1: C1-O2-C3-C4 -176°; O2-C3-C4-C5 68°; C3-C4-C5-O6 -55°; C4-C5-O6-H22 14°; C5-C7-C8-C9 177°; hydrogen bond O6-H···O2 1.88 Å | 0.00
- 2: C1-O2-C3-C4 84°; O2-C3-C4-C5 65°; C3-C4-C5-O6 -52°; C4-C5-O6-H22 16°; C5-C7-C8-C9 -2°; hydrogen bond O6-H···O2 1.87 Å | 1.59
- 3: C1-O2-C3-C4 177°; O2-C3-C4-C5 -67°; C3-C4-C5-O6 -62°; C4-C5-O6-H22 172°; C5-C7-C8-C9 -46° | 2.43
- 4: C1-O2-C3-C4 -177°; O2-C3-C4-C5 -179°; C3-C4-C5-O6 -63°; C4-C5-O6-H22 -174°; C5-C7-C8-C9 -134° | 2.45
- 5: C1-O2-C3-C4 -180°; O2-C3-C4-C5 179°; C3-C4-C5-O6 -180°; C4-C5-O6-H22 -174°; C5-C7-C8-C9 -135° | 3.30